Calculated bond lengths and angles (isolated molecules, atoms numbered as in the SMILES, hydrogens last)

CC(=O)NCOC(=O)c1cccc(OC(C)=O)c1:

bond	length (Å)
C1-C2	1.507
C2=O3	1.214
C2-N4	1.372
N4-C5	1.419
C5-O6	1.443
O6-C7	1.341
C7=O8	1.210
C7-C9	1.484
C9:C10	1.392
C10:C11	1.389
C11:C12	1.390
C12:C13	1.388
C13-O14	1.390
O14-C15	1.366
C15-C16	1.497
C15=O17	1.198
C13:C18	1.383
C18:C9	1.394
C1-H19	1.089
C1-H20	1.088
C1-H21	1.085
N4-H22	1.005
C5-H23	1.083
C5-H24	1.085
C10-H25	1.080
C11-H26	1.080
C12-H27	1.080
C16-H28	1.088
C16-H29	1.087
C16-H30	1.084
C18-H31	1.079

angle	value (degrees)
C1-C2-O3	122.7
C1-C2-N4	115.0
O3-C2-N4	122.3
C2-N4-C5	121.1
N4-C5-O6	112.8
C5-O6-C7	114.1
O6-C7-O8	123.2
O6-C7-C9	112.6
O8-C7-C9	124.2
C7-C9-C10	118.2
C7-C9-C18	121.3
C10-C9-C18	120.4
C9-C10-C11	119.7
C10-C11-C12	120.4

CC(=O)Nc1cccc(C(=O)OCC(=O)O)c1:

bond	length (Å)
C1-C2	1.510
C2=O3	1.214
C2-N4	1.372
N4-C5	1.404
C5:C6	1.397
C6:C7	1.391
C7:C8	1.388
C8:C9	1.393
C9-C10	1.482
C10=O11	1.205
C10-O12	1.352
O12-C13	1.412
C13-C14	1.512
C14=O15	1.197
C14-O16	1.346
C9:C17	1.389
C17:C5	1.393
C1-H18	1.085
C1-H19	1.089
C1-H20	1.090
N4-H21	1.005
C6-H22	1.076
C7-H23	1.081
C8-H24	1.078
C13-H25	1.088
C13-H26	1.087
O16-H27	0.965
C17-H28	1.082

angle	value (degrees)
C1-C2-O3	122.5
C1-C2-N4	113.7
O3-C2-N4	123.9
C2-N4-C5	128.7
N4-C5-C6	123.6
N4-C5-C17	116.9
C6-C5-C17	119.5
C5-C6-C7	119.3
C6-C7-C8	121.5
C7-C8-C9	118.8
C8-C9-C10	122.5
C8-C9-C17	120.4
C10-C9-C17	117.1
C9-C10-O11	124.9